Car of single atoms of C and O, C11O15, calculated

Start (Å):
O (-4.48, -0.15, -0.03); C (-3.35, -0.11, -0.00); C (-1.94, -0.10, 0.06); O (-0.55, 0.07, -0.03); O (0.82, -0.07, 0.03); O (2.01, 0.05, 0.12); C (3.46, 0.02, -0.06); C (4.53, 0.34, 0.05); C (4.50, 1.58, -0.06); O (3.36, 1.85, -0.02); C (2.21, 1.92, 0.11); O (1.53, 3.21, 0.02); O (0.47, 3.59, 0.05); C (-0.85, 3.67, 0.03); O (-1.88, 3.30, -0.03); O (-2.60, 2.18, 0.05); O (-3.71, 1.84, 0.03); O (-4.48, 1.31, -0.06); O (-1.39, -1.31, 0.02); C (-3.95, -1.25, 0.01); C (-3.44, -2.46, -0.07); O (-2.12, -2.48, 0.12); C (4.09, -1.27, -0.00); C (1.53, -1.38, 0.04); O (2.11, -2.48, -0.07); O (3.32, -2.45, 0.00)

Relaxed: 2 C3O2, 3 CO2 (carbon dioxide), O3 and 2 CO (carbon monoxide)
Energy released: 96.9 eV, ±2%

Spider of single atoms of C, C39

Start (Å):
C (1.52, 0.01, -0.04); C (0.87, 1.24, -0.13); C (-0.39, 1.37, -0.04); C (-1.17, 0.63, 0.04); C (-1.18, -0.66, 0.03); C (-0.32, -1.26, 0.13); C (0.91, -1.11, -0.13); C (2.55, 1.08, 0.71); C (3.60, 1.47, 0.97); C (4.44, 1.85, 0.07); C (5.27, 2.22, -0.94); C (0.99, 2.55, 0.67); C (1.41, 3.58, 1.15); C (1.81, 4.41, -0.04); C (2.00, 5.28, -0.93); C (-1.02, 2.55, 0.62); C (-1.55, 3.67, 1.02); C (-1.89, 4.47, 0.08); C (-2.26, 5.18, -0.94); C (-2.50, 0.99, 0.79); C (-3.56, 1.42, 0.97); C (-4.42, 1.89, 0.01); C (-5.30, 2.16, -0.95); C (-2.47, -1.05, 0.73); C (-3.63, -1.48, 1.12); C (-4.50, -1.79, 0.13); C (-5.17, -2.21, -0.90); C (-0.92, -2.48, 0.59); C (-1.51, -3.61, 1.14); C (-1.83, -4.52, -0.04); C (-2.20, -5.17, -1.03); C (1.05, -2.50, 0.65); C (1.49, -3.61, 1.12); C (1.82, -4.41, 0.04); C (2.20, -5.28, -0.85); C (2.56, -1.08, 0.54); C (3.68, -1.47, 1.13); C (4.39, -1.87, 0.00); C (5.22, -2.09, -0.98)

Relaxed: C39
Energy released: 5840 kJ/mol, ±2%

Relaxed positions (Å):
C 1.26 -0.19 0.25
C 0.71 1.08 0.24
C -0.60 1.61 0.16
C -1.72 0.77 0.07
C -1.72 -0.74 0.05
C -0.62 -1.75 0.08
C 0.75 -1.51 0.17
C 3.00 1.30 0.40
C 4.22 1.82 0.49
C 5.38 2.32 0.58
C 6.57 2.83 0.68
C 1.71 2.02 0.33
C 1.09 3.31 0.30
C 1.66 4.53 0.36
C 2.22 5.68 0.42
C -0.40 3.04 0.20
C -1.33 4.01 0.15
C -2.29 4.82 0.09
C -3.54 5.24 0.01
C -2.99 1.35 -0.01
C -4.02 2.02 -0.08
C -4.79 3.12 -0.12
C -4.52 4.34 -0.08
C -2.96 -1.27 0.01
C -4.10 -1.79 -0.02
C -5.29 -2.33 -0.05
C -6.46 -2.86 -0.06
C -1.01 -3.09 0.01
C -1.22 -4.31 -0.06
C -0.78 -5.58 -0.07
C -0.26 -6.81 -0.08
C 1.93 -2.35 0.22
C 1.89 -3.71 0.17
C 1.64 -4.93 0.11
C 0.75 -5.89 0.02
C 2.63 -0.12 0.34
C 3.14 -1.49 0.33
C 4.42 -1.89 0.40
C 5.65 -2.22 0.47

Tree of single atoms of C, Cl and Mg, C4Cl4Mg4

Start (Å):
C 0.09 0.12 0.04
Cl -0.06 2.24 -0.02
Mg 0.01 4.62 0.01
C 0.01 6.77 0.01
Cl 0.00 9.11 0.01
Mg 0.02 11.38 0.00
C -4.81 4.78 -0.01
Cl -2.41 4.08 -0.06
Mg 2.40 4.18 -0.03
C 4.83 4.81 0.11
Cl -3.30 9.09 -0.06
Mg 3.21 8.95 -0.04

Relaxed: C3Cl2Mg3, CCl and MgCl
Energy released: 13.9 eV, ±2%

Relaxed positions (Å):
C (0.20, -0.74, -0.07); Cl (-1.32, -0.11, -0.05); Mg (-2.22, 3.74, 0.02); C (-0.60, 5.00, 0.01); Cl (-2.16, 6.27, 0.05); Mg (4.16, 12.63, -0.03); C (-3.64, 2.35, 0.04); Cl (-4.72, 1.09, 0.04); Mg (0.58, 6.72, 0.00); C (1.71, 8.43, -0.00); Cl (5.25, 14.54, -0.05); Mg (2.76, 10.20, -0.01)

Heated to 2200 K, 1.5 ps at each temperature: C4Cl4Mg4